Calculated positions (Å) and forces (meV/Å, ±9), a distorted molecule. Atoms in the order of the SMILES, hydrogens last

**CC#C[C@H](CC=O)C[S@@](C)=O**

Energy above the relaxed shape: 1917 meV

C1: at (-2.454, -0.558, -3.363); force (-3916, -1574, -5460)
C2: at (-1.583, -0.599, -2.356); force (5197, -267, 6622)
C3: at (-0.817, -0.678, -1.388); force (-718, -24, -324)
C4: at (0.110, -0.737, -0.175); force (903, 526, -1787)
C5: at (-0.470, -1.503, 1.060); force (-3630, 5665, -2913)
C6: at (0.503, -1.985, 1.902); force (3753, -3633, 3847)
O7: at (1.622, -2.400, 1.595); force (-970, 882, -269)
C8: at (0.594, 0.798, 0.096); force (3051, -5003, -1907)
S9: at (1.797, 0.771, 1.439); force (-1029, 3019, 155)
C10: at (1.908, 2.658, 1.349); force (4973, -893, -386)
O11: at (0.999, 0.596, 2.683); force (114, -719, 60)
H12: at (-2.235, -1.417, -4.114); force (-302, 1397, 966)
H13: at (-2.432, 0.373, -3.938); force (-89, -114, 89)
H14: at (-3.506, -0.765, -3.049); force (682, 369, -120)
H15: at (1.026, -1.320, -0.489); force (-870, 628, 238)
H16: at (-1.125, -0.696, 1.620); force (975, -1877, -810)
H17: at (-1.114, -2.230, 0.619); force (-484, -886, 256)
H18: at (0.194, -2.194, 2.958); force (9, 443, -443)
H19: at (1.119, 1.120, -0.835); force (-631, 53, 777)
H20: at (-0.227, 1.294, 0.367); force (-2965, 2515, 1020)
H21: at (1.012, 3.181, 1.461); force (-1567, 315, 54)
H22: at (2.510, 2.939, 0.407); force (-1275, -403, 1123)
H23: at (2.646, 2.944, 2.174); force (-1211, -419, -789)